**Computed conformers (isolated molecules, atoms numbered as in the SMILES, hydrogens last, from a machine-learned potential, ±0.1 kcal/mol)**

O/N=C\c1ccc(NCc2ccncn2)cc1:

conformer: shape | energy above the lowest (kcal/mol)
1: H18-O1-N2-C3 -180°; N2-C3-C4-C5 180°; C6-C7-N8-C9 15°; C7-N8-C9-C10 -82°; N8-C9-C10-C11 -10° | 0.00
2: H18-O1-N2-C3 180°; N2-C3-C4-C5 2°; C6-C7-N8-C9 -164°; C7-N8-C9-C10 -84°; N8-C9-C10-C11 -12° | 0.01
3: H18-O1-N2-C3 180°; N2-C3-C4-C5 -179°; C6-C7-N8-C9 -165°; C7-N8-C9-C10 167°; N8-C9-C10-C11 162° | 0.07
4: H18-O1-N2-C3 -180°; N2-C3-C4-C5 -180°; C6-C7-N8-C9 -17°; C7-N8-C9-C10 -167°; N8-C9-C10-C11 -161° | 0.10

O/N=C/c1ccc(Oc2ccc3c(c2NO)CCCC3)cc1:

1: H23-O1-N2-C3 179°; N2-C3-C4-C5 178°; C6-C7-O8-C9 -14°; C7-O8-C9-C10 -78°; C13-C14-N15-O16 69° | 0.00
2: H23-O1-N2-C3 180°; N2-C3-C4-C5 0°; C6-C7-O8-C9 -22°; C7-O8-C9-C10 -69°; C13-C14-N15-O16 69° | 0.19
3: H23-O1-N2-C3 179°; N2-C3-C4-C5 -2°; C6-C7-O8-C9 -26°; C7-O8-C9-C10 -64°; C13-C14-N15-O16 69° | 0.22
4: H23-O1-N2-C3 -179°; N2-C3-C4-C5 2°; C6-C7-O8-C9 -168°; C7-O8-C9-C10 71°; C13-C14-N15-O16 67° | 0.30

O/N=C\c1ccc(Oc2ccc3c(c2NO)CCCC3)cc1:

1: H23-O1-N2-C3 180°; N2-C3-C4-C5 -179°; C6-C7-O8-C9 171°; C7-O8-C9-C10 -86°; C13-C14-N15-O16 70° | 0.00
2: H23-O1-N2-C3 -180°; N2-C3-C4-C5 -1°; C6-C7-O8-C9 177°; C7-O8-C9-C10 -86°; C13-C14-N15-O16 -66° | 0.22
3: H23-O1-N2-C3 -179°; N2-C3-C4-C5 -5°; C6-C7-O8-C9 171°; C7-O8-C9-C10 -79°; C13-C14-N15-O16 -66° | 0.22
4: H23-O1-N2-C3 180°; N2-C3-C4-C5 0°; C6-C7-O8-C9 167°; C7-O8-C9-C10 -72°; C13-C14-N15-O16 -67° | 0.22
5: H23-O1-N2-C3 -180°; N2-C3-C4-C5 2°; C6-C7-O8-C9 166°; C7-O8-C9-C10 105°; C13-C14-N15-O16 -71° | 1.32

O/N=C/c1ccc(Oc2cn[nH]n2)cc1:

1: H16-O1-N2-C3 -180°; N2-C3-C4-C5 0°; C6-C7-O8-C9 -178°; C7-O8-C9-C10 -105° | 0.00
2: H16-O1-N2-C3 -180°; N2-C3-C4-C5 -1°; C6-C7-O8-C9 -172°; C7-O8-C9-C10 -121° | 0.02
3: H16-O1-N2-C3 180°; N2-C3-C4-C5 -1°; C6-C7-O8-C9 0°; C7-O8-C9-C10 -100° | 0.12
4: H16-O1-N2-C3 180°; N2-C3-C4-C5 0°; C6-C7-O8-C9 50°; C7-O8-C9-C10 -165° | 0.16
5: H16-O1-N2-C3 180°; N2-C3-C4-C5 -3°; C6-C7-O8-C9 30°; C7-O8-C9-C10 48° | 0.20